Conformers of C#C[C@]12CCC[C@@H]1CO[C@H](CN)S2 (computed, gas phase, atoms numbered as in the SMILES, hydrogens last, ±0.4 kJ/mol)

conformer: shape | energy above the lowest (kJ/mol)
1: O9-C10-C11-N12 173°; C10-C11-N12-H27 -59°; C2 on C3 axial; C4 on C3 equatorial; C6 on C7 equatorial; C11 on C10 axial | 0.0
2: O9-C10-C11-N12 56°; C10-C11-N12-H27 64°; C2 on C3 axial; C4 on C3 equatorial; C6 on C7 equatorial; C11 on C10 axial | 0.8
3: O9-C10-C11-N12 -53°; C10-C11-N12-H27 -59° | 3.3
4: O9-C10-C11-N12 68°; C10-C11-N12-H27 176° | 5.5
5: O9-C10-C11-N12 65°; C10-C11-N12-H27 -54° | 5.6